# Vibrations (computed, isolated molecules, harmonic)

## Cn1nc(F)nc1CS[C@@H]1[C@H]2CCCCN[C@H]21, C11H17FN4S

Harmonic vibrations (cm^-1): 30, 43, 48, 62, 93, 100, 143, 184, 207, 210, 243, 287, 302, 307, 322, 352, 367, 396, 407, 417, 508, 559, 611, 624, 656, 720, 736, 761, 769, 796, 815, 832, 835, 856, 904, 920, 942, 947, 971, 1017, 1047, 1053, 1075, 1078, 1090, 1113, 1128, 1144, 1154, 1159, 1170, 1220, 1238, 1243, 1249, 1262, 1266, 1302, 1318, 1337, 1348, 1384, 1389, 1398, 1407, 1423, 1452, 1459, 1467, 1480, 1487, 1488, 1491, 1493, 1502, 1507, 1526, 1562, 1594, 2962, 3016, 3025, 3042, 3066, 3067, 3069, 3071, 3074, 3080, 3092, 3136, 3151, 3153, 3163, 3175, 3537
Zero-point energy: 178.2 kcal/mol
Entropy at 298.15 K (vibrations below 60 cm^-1 counted as 60): 537.1 J/(mol K)
Rotational constants (GHz): 0.616, 0.325, 0.243

## Cn1nc(O)c2c1[C@@H](S(C)(=O)=O)C[C@H](/C=N/O)C2, C10H15N3O4S

Harmonic vibrations (cm^-1): 26, 46, 50, 70, 89, 101, 145, 166, 181, 188, 209, 231, 247, 256, 276, 290, 314, 336, 360, 386, 395, 402, 415, 454, 467, 514, 557, 583, 597, 645, 655, 674, 712, 727, 757, 813, 874, 892, 948, 955, 968, 974, 996, 1026, 1054, 1095, 1114, 1143, 1151, 1156, 1169, 1186, 1210, 1245, 1251, 1272, 1284, 1299, 1316, 1334, 1355, 1362, 1369, 1380, 1399, 1448, 1451, 1456, 1460, 1475, 1481, 1486, 1498, 1507, 1559, 1578, 1640, 1706, 3016, 3034, 3054, 3064, 3067, 3077, 3089, 3104, 3114, 3147, 3166, 3176, 3189, 3815, 3843
Zero-point energy: 164.1 kcal/mol
Entropy at 298.15 K (vibrations below 60 cm^-1 counted as 60): 570.1 J/(mol K)
Rotational constants (GHz): 0.484, 0.313, 0.212

## Cn1nc(Sc2c[nH]c(NO/C=N/OC(=O)O)n2)nc1N, C8H10N8O4S

Harmonic vibrations (cm^-1): 28, 48, 61, 72, 85, 93, 118, 122, 144, 149, 181, 205, 220, 229, 256, 271, 278, 309, 319, 358, 386, 420, 432, 440, 477, 499, 543, 557, 579, 662, 669, 672, 681, 705, 730, 740, 756, 774, 786, 799, 812, 816, 854, 954, 960, 981, 1015, 1016, 1037, 1054, 1065, 1111, 1150, 1164, 1178, 1215, 1245, 1260, 1273, 1307, 1339, 1353, 1361, 1390, 1425, 1429, 1456, 1502, 1507, 1514, 1548, 1553, 1576, 1606, 1669, 1697, 1852, 3059, 3139, 3163, 3193, 3292, 3407, 3488, 3516, 3623, 3665
Zero-point energy: 138.2 kcal/mol
Entropy at 298.15 K (vibrations below 60 cm^-1 counted as 60): 593.4 J/(mol K)
Rotational constants (GHz): 0.425, 0.284, 0.199